Binding of pairs of molecules (computed, gas phase, best geometry found, against the relaxed molecules far apart, ±0.1 kcal/mol)

pair            interaction energy (kcal/mol)  closest contact
N/C=C/O with O  -6.2                           H···O 1.90 Å